Calculated geometry (gas phase, Å, at the energy minimum)

F/C=C\C[SiH3], C3H7FSi:

Rotational constants (GHz): 8.579, 1.895, 1.763

12
F/C=C\C[SiH3] C3H7FSi
H -0.55 -1.00 -1.46
H -2.03 1.43 -0.42
C -0.13 -0.91 0.63
H -0.56 1.86 -2.27
H 1.06 -0.40 -1.07
Si -0.63 1.38 -0.87
C 0.86 -1.01 1.51
H 0.18 2.26 -0.01
F 2.12 -0.66 1.19
H 0.78 -1.37 2.53
C 0.01 -0.38 -0.76
H -1.11 -1.21 0.99

NC/C=C/C[SiH3], C4H11NSi:

Rotational constants (GHz): 10.712, 0.915, 0.887

17
NC/C=C/C[SiH3] C4H11NSi
H -0.28 -1.32 2.88
H -1.99 0.75 -3.45
N -1.54 1.06 -2.61
C 0.55 -0.00 -0.00
H 2.19 0.73 1.16
C -0.64 0.39 -0.46
Si 1.11 -0.97 2.55
H 0.61 1.28 1.71
H -0.56 -0.82 -2.20
H 1.77 -2.17 1.99
C 1.15 0.42 1.30
H -1.23 1.11 0.10
H 1.12 -0.71 -0.59
H -0.68 1.52 -2.88
C -1.24 -0.09 -1.74
H -2.18 -0.60 -1.55
H 1.82 -0.58 3.79

O=C(O)/C=C/C[SiH3], C4H8O2Si:

Rotational constants (GHz): 5.895, 0.805, 0.784

15
O=C(O)/C=C/C[SiH3] C4H8O2Si
H -0.00 -4.20 -0.16
C -0.15 0.05 -0.60
C 0.44 1.41 -0.46
O 0.53 -3.41 -0.04
C -0.25 -2.37 -0.42
H 1.52 1.35 -0.34
O -1.38 -2.52 -0.81
H 0.09 1.58 2.27
H 0.22 2.01 -1.34
H 1.48 -1.12 0.09
Si -0.28 2.30 1.03
C 0.46 -1.09 -0.27
H -1.75 2.35 0.92
H -1.17 -0.02 -0.96
H 0.25 3.68 1.09

O=C(O)/C=C\C[SiH3], C4H8O2Si:

Rotational constants (GHz): 4.434, 1.171, 1.039

15
O=C(O)/C=C\C[SiH3] C4H8O2Si
C 0.67 -0.84 1.55
H -2.10 0.60 -2.17
O 0.94 -1.84 2.42
O 0.39 0.28 1.93
H -1.85 2.67 -0.98
H -2.17 0.60 0.23
H 0.98 -2.35 0.02
H 0.74 1.44 -1.80
C 0.77 -1.29 0.16
H 0.69 1.46 -0.02
C 0.63 -0.49 -0.90
H 0.85 -1.46 3.30
H 0.71 -0.96 -1.88
Si -1.55 1.22 -0.95
C 0.32 0.96 -0.91

O=C(O)C/C=C/C[SiH3], C5H10O2Si:

Rotational constants (GHz): 6.191, 0.520, 0.499

18
O=C(O)C/C=C/C[SiH3] C5H10O2Si
O 3.64 1.09 -1.47
H 4.48 1.33 -1.06
C 2.74 1.05 -0.47
H 1.05 1.59 -1.58
H -1.27 -0.33 2.03
Si -3.13 -0.81 0.50
H -0.25 -1.41 -0.67
H -1.26 -2.01 1.54
C -0.36 -0.69 0.13
H -3.28 -1.64 -0.71
O 3.02 1.27 0.67
H 1.45 -0.11 -1.70
H -4.12 -1.23 1.50
H -3.37 0.60 0.14
C 1.36 0.72 -0.99
C -1.38 -0.99 1.17
C 0.38 0.42 0.09
H 0.30 1.15 0.89

O=C(O)C/C=C\C[SiH3], C5H10O2Si:

Rotational constants (GHz): 2.447, 1.091, 0.883

18
O=C(O)C/C=C\C[SiH3] C5H10O2Si
O 2.36 1.66 0.19
H 3.17 1.13 0.17
H -1.73 0.31 -1.68
H -0.43 1.15 1.78
C -1.23 0.31 -0.72
H 1.16 -1.82 -0.98
H -0.25 -3.55 -0.07
Si -0.23 -2.28 -0.83
H -0.87 -0.86 1.06
H -2.28 -1.35 0.12
C -1.26 -0.97 0.05
H 0.26 2.67 1.17
H -0.61 2.28 -1.02
C 0.12 1.61 0.96
O 1.74 -0.12 1.41
H -0.80 -2.52 -2.17
C -0.61 1.43 -0.35
C 1.47 0.94 0.91